**Calculated heats of reaction (isolated molecules, 298.15 K, ±0.4 to 1 kcal/mol)**

reaction                                                                                         ΔH (kcal/mol)
COC(=O)N(CO)C(F)F + O = O=C(O)N(CO)C(F)F + CO                                                    4.8
O=CN(C(=O)O)C(F)F + [H][H] = O=C(O)N(CO)C(F)F                                                    -11.7
O=C(O)N(C(F)F)C(O)Cl + Cl = O=C(O)N(CO)C(F)F + ClCl                                              29.0
O=C(O)N(CO)C(F)(F)Cl + Cl = O=C(O)N(CO)C(F)F + ClCl                                              22.0
O=C(O)O + OCNC(F)F = O=C(O)N(CO)C(F)F + O                                                        -3.3
CNC(=O)N(CO)C(F)F + O = O=C(O)N(CO)C(F)F + CN                                                    7.8
CC(C)c1cc2ccc(Cl)c(O)c2[nH]1 + Cl = CC(C)c1cc2cccc(O)c2[nH]1 + ClCl                              31.1
CC(C)c1[nH]c2c(O)cccc2c1[N+](=O)[O-] + O = CC(C)c1cc2cccc(O)c2[nH]1 + O[N+](=O)[O-]              32.4
CC(C)(Cl)c1cc2cccc(O)c2[nH]1 + Cl = CC(C)c1cc2cccc(O)c2[nH]1 + ClCl                              32.6
CC(C)c1cc2c(Cl)ccc(O)c2[nH]1 + Cl = CC(C)c1cc2cccc(O)c2[nH]1 + ClCl                              30.1
CC(C)c1cc2c([N+](=O)[O-])ccc(O)c2[nH]1 + O = CC(C)c1cc2cccc(O)c2[nH]1 + O[N+](=O)[O-]            33.0
CC + CCc1cc2cccc(O)c2[nH]1 = CC(C)c1cc2cccc(O)c2[nH]1 + C                                        -4.0
CC(CCl)c1cc2cccc(O)c2[nH]1 + Cl = CC(C)c1cc2cccc(O)c2[nH]1 + ClCl                                29.0
CC(=O)O + NCNS(=O)(=O)c1cccc(Br)c1 = CC(=O)NCNS(=O)(=O)c1cccc(Br)c1 + O                          -8.6
CC(=O)NCNS(=O)(=O)c1cc(Br)ccc1Cl + Cl = CC(=O)NCNS(=O)(=O)c1cccc(Br)c1 + ClCl                    23.2
CC + O=CNCNS(=O)(=O)c1cccc(Br)c1 = CC(=O)NCNS(=O)(=O)c1cccc(Br)c1 + C                            -10.6
CC(=O)NCNS(=O)(=O)c1ccc(Cl)c(Br)c1 + Cl = CC(=O)NCNS(=O)(=O)c1cccc(Br)c1 + ClCl                  27.1
CC(=O)NCNS(=O)(=O)c1cccc(Cl)c1 + Br = CC(=O)NCNS(=O)(=O)c1cccc(Br)c1 + Cl                        -1.0
CC(=O)NC(Cl)NS(=O)(=O)c1cccc(Br)c1 + Cl = CC(=O)NCNS(=O)(=O)c1cccc(Br)c1 + ClCl                  26.3
CC(=O)NCNS(=O)(=O)c1cccc(Br)c1[N+](=O)[O-] + O = CC(=O)NCNS(=O)(=O)c1cccc(Br)c1 + O[N+](=O)[O-]  18.4
CC(=O)NCNS(=O)(=O)c1cc(Br)ccc1[N+](=O)[O-] + O = CC(=O)NCNS(=O)(=O)c1cccc(Br)c1 + O[N+](=O)[O-]  23.1
CC + O=CNC1CCCCC1[N+](=O)[O-] = CC(=O)NC1CCCCC1[N+](=O)[O-] + C                                  -9.2
CC(=O)NC1CCCCC1N + 2 O = CC(=O)NC1CCCCC1[N+](=O)[O-] + 3 [H][H]                                  104.0
O=C(CCl)NC1CCCCC1[N+](=O)[O-] + Cl = CC(=O)NC1CCCCC1[N+](=O)[O-] + ClCl                          26.6
CC(=O)O + NC1CCCCC1[N+](=O)[O-] = CC(=O)NC1CCCCC1[N+](=O)[O-] + O                                -4.4
CC(=O)NC1C(Cl)CCCC1[N+](=O)[O-] + Cl = CC(=O)NC1CCCCC1[N+](=O)[O-] + ClCl                        31.1
NN1CCCC(Cl)C1=O + Cl = NN1CCCCC1=O + ClCl                                                        27.5
NN1CC(Cl)CCC1=O + Cl = NN1CCCCC1=O + ClCl                                                        30.0
SC1NC1(S)Cl + Br = SC1NC1(S)Br + Cl                                                              -2.1
SC1(Cl)NC1(S)Br + Cl = SC1NC1(S)Br + ClCl                                                        25.0
SC1=C(S)N1 + Br = SC1NC1(S)Br                                                                    -47.1
NC1(S)NC1S + Br = SC1NC1(S)Br + N                                                                2.4
C=C + Cc1cccc(NCC(C)(C)C)c1 = C=Cc1cccc(NCC(C)(C)C)c1 + C                                        -7.2
CC(C)(C)CNc1cccc(CCCl)c1 = C=Cc1cccc(NCC(C)(C)C)c1 + Cl                                          12.6
CC(C)(C)CNc1cccc(C(Br)CBr)c1 = C=Cc1cccc(NCC(C)(C)C)c1 + BrBr                                    26.8
C=Cc1cc(NCC(C)(C)C)cc([N+](=O)[O-])c1 + O = C=Cc1cccc(NCC(C)(C)C)c1 + O[N+](=O)[O-]              31.7
C=Cc1cccc(NC(Cl)C(C)(C)C)c1 + Cl = C=Cc1cccc(NCC(C)(C)C)c1 + ClCl                                34.1
CC(C)(C)CNc1cccc(C2CC=CCC2)c1 = C=Cc1cccc(NCC(C)(C)C)c1 + C=CC=C                                 37.4
C=Cc1cccc(NC)c1 + CC(C)(C)C = C=Cc1cccc(NCC(C)(C)C)c1 + C                                        -3.7
C=Cc1cc(NCC(C)(C)C)ccc1[N+](=O)[O-] + O = C=Cc1cccc(NCC(C)(C)C)c1 + O[N+](=O)[O-]                29.3
COC1CCC=CC1C(C)Br = C=CC1C=CCCC1OC + Br                                                          19.2
COC1CCC=CC1C(Br)CBr = C=CC1C=CCCC1OC + BrBr                                                      30.7
COC1CCC=CC1C(C)O = C=CC1C=CCCC1OC + O                                                            13.7
CCC1C=CCCC1OC = C=CC1C=CCCC1OC + [H][H]                                                          30.3
C=CC1C(OC)CCC(Br)C1Br = C=CC1C=CCCC1OC + BrBr                                                    28.4
C=CC1CC(Cl)CCC1OC = C=CC1C=CCCC1OC + Cl                                                          16.2
C=CC1C(Br)CCCC1OC = C=CC1C=CCCC1OC + Br                                                          16.9
COC1CCC=CC1C1CC=CCC1 = C=CC1C=CCCC1OC + C=CC=C                                                   39.3
FC(F)CC(Cl)C[SiH3] = FC(F)C=CC[SiH3] + Cl                                                        15.5
FC(F)C=CC([SiH3])Cl + Cl = FC(F)C=CC[SiH3] + ClCl                                                25.9
FC(F)C(Cl)CC[SiH3] = FC(F)C=CC[SiH3] + Cl                                                        12.7
FC(F)CCC[SiH3] = FC(F)C=CC[SiH3] + [H][H]                                                        28.7
FC(F)CC(Br)C[SiH3] = FC(F)C=CC[SiH3] + Br                                                        17.3
C=CC(F)F + CC[SiH3] = FC(F)C=CC[SiH3] + C                                                        -6.9
OC(CC[SiH3])C(F)F = FC(F)C=CC[SiH3] + O                                                          10.1
FC(F)C(Br)CC[SiH3] = FC(F)C=CC[SiH3] + Br                                                        14.7
CC(Br)CC=CO = C=CCC=CO + Br                                                                      19.9
OC=CCCCCl = C=CCC=CO + Cl                                                                        14.0
C=CCC(Br)C(O)Br = C=CCC=CO + BrBr                                                                28.2
OC=CCCCBr = C=CCC=CO + Br                                                                        16.9
OC=CCC(Br)CBr = C=CCC=CO + BrBr                                                                  30.4
C=CCC1CC=CCC1O = C=CCC=CO + C=CC=C                                                               37.9
C=CCC(O)CO = C=CCC=CO + O                                                                        9.0
C=CC + CC=CO = C=CCC=CO + C                                                                      -3.0